**Conformers (calculated, isolated molecules, atoms numbered as in the SMILES, hydrogens last, machine-learned potential, ±0.4 kJ/mol)**

COC(=O)[C@@]1(C(=O)O[C@@H](CO)[C@@H](F)[P@](C)CP(C)C)C[C@@H](Br)N1

conformer	shape	ΔE (kJ/mol)
1	C1-O2-C3-O4 2°; O2-C3-C5-C6 -163°; C3-C5-C6-O7 -119°; C5-C6-O8-C9 -169°; C6-O8-C9-C10 75°; hydrogen bond O11-H···O4 2.03 Å	0.00
2	C1-O2-C3-O4 -2°; O2-C3-C5-C6 117°; C3-C5-C6-O7 -87°; C5-C6-O8-C9 -163°; C6-O8-C9-C10 78°; hydrogen bond O11-H···O4 2.08 Å	1.65
3	C1-O2-C3-O4 1°; O2-C3-C5-C6 -62°; C3-C5-C6-O7 -81°; C5-C6-O8-C9 -167°; C6-O8-C9-C10 78°	7.69
4	C1-O2-C3-O4 -3°; O2-C3-C5-C6 -73°; C3-C5-C6-O7 -26°; C5-C6-O8-C9 174°; C6-O8-C9-C10 84°	11.54
5	C1-O2-C3-O4 0°; O2-C3-C5-C6 -83°; C3-C5-C6-O7 -94°; C5-C6-O8-C9 180°; C6-O8-C9-C10 81°	20.13

COC(=O)[C@@]1(C(=O)O[C@@H](CO)[C@@H](F)[P@](C)CP(C)C)C[C@H](Br)N1

conformer	shape	ΔE (kJ/mol)
1	C1-O2-C3-O4 -1°; O2-C3-C5-C6 158°; C3-C5-C6-O7 -93°; C5-C6-O8-C9 -168°; C6-O8-C9-C10 74°; hydrogen bond O11-H···O4 2.04 Å	0.00
2	C1-O2-C3-O4 3°; O2-C3-C5-C6 -166°; C3-C5-C6-O7 79°; C5-C6-O8-C9 175°; C6-O8-C9-C10 84°	3.32
3	C1-O2-C3-O4 5°; O2-C3-C5-C6 62°; C3-C5-C6-O7 -116°; C5-C6-O8-C9 -166°; C6-O8-C9-C10 75°	5.98
4	C1-O2-C3-O4 4°; O2-C3-C5-C6 100°; C3-C5-C6-O7 -27°; C5-C6-O8-C9 152°; C6-O8-C9-C10 -60°; hydrogen bond O11-H···N23 2.28 Å	13.19
5	C1-O2-C3-O4 -3°; O2-C3-C5-C6 -83°; C3-C5-C6-O7 82°; C5-C6-O8-C9 -180°; C6-O8-C9-C10 85°	17.23

COC(=O)[C@@]1(C(=O)O[C@@H](CO)[C@H](F)[P@](C)CP(C)C)C[C@@H](Br)N1

conformer	shape	ΔE (kJ/mol)
1	C1-O2-C3-O4 -3°; O2-C3-C5-C6 113°; C3-C5-C6-O7 -91°; C5-C6-O8-C9 -164°; C6-O8-C9-C10 80°; hydrogen bond O11-H···O4 2.11 Å	0.00
2	C1-O2-C3-O4 -3°; O2-C3-C5-C6 -79°; C3-C5-C6-O7 1°; C5-C6-O8-C9 -171°; C6-O8-C9-C10 90°	2.00
3	C1-O2-C3-O4 1°; O2-C3-C5-C6 104°; C3-C5-C6-O7 133°; C5-C6-O8-C9 174°; C6-O8-C9-C10 132°	9.31
4	C1-O2-C3-O4 0°; O2-C3-C5-C6 96°; C3-C5-C6-O7 -23°; C5-C6-O8-C9 176°; C6-O8-C9-C10 157°	12.61
5	C1-O2-C3-O4 -3°; O2-C3-C5-C6 112°; C3-C5-C6-O7 -88°; C5-C6-O8-C9 -164°; C6-O8-C9-C10 85°; hydrogen bond O11-H···O4 2.13 Å	12.98

N#C/N=C/C=C/Oc1ccccc1

conformer	shape	ΔE (kJ/mol)
1	N3-C4-C5-C6 -180°; C5-C6-O7-C8 -1°; C6-O7-C8-C9 -90°	0.00
2	N3-C4-C5-C6 -180°; C5-C6-O7-C8 168°; C6-O7-C8-C9 142°	1.12
3	N3-C4-C5-C6 -1°; C5-C6-O7-C8 167°; C6-O7-C8-C9 -38°	8.60
4	N3-C4-C5-C6 0°; C5-C6-O7-C8 0°; C6-O7-C8-C9 90°	9.00

N#C/N=C/C=C\Oc1ccccc1

conformer	shape	ΔE (kJ/mol)
1	N3-C4-C5-C6 179°; C5-C6-O7-C8 162°; C6-O7-C8-C9 -37°	0.00
2	N3-C4-C5-C6 2°; C5-C6-O7-C8 170°; C6-O7-C8-C9 -40°	15.13